## Reaction energies, calculated (gas phase, 298.15 K, ±0.4 to 0.8 kcal/mol)

reaction	type	ΔH (kcal/mol)
C[Si](C)(C)C1CCN1 + chlorine, ClCl → C[Si](C)(C)C1NCC1Cl + hydrogen chloride, Cl	chlorination of a saturated carbon	-31.6
C[Si](C)(C)C1CCN1 + chlorine, ClCl → C[Si](C)(C)C1CC(Cl)N1 + hydrogen chloride, Cl	chlorination of a saturated carbon	-35.8
ClC1CCN1 → C1=CNC1 + hydrogen chloride, Cl	loss of hydrogen chloride	22.5
ClC1CCN1 + chlorine, ClCl → ClC1CC(Cl)N1 + hydrogen chloride, Cl	chlorination of a saturated carbon	-32.3
ClC1CCN1 + water, O → OC1CCN1 + hydrogen chloride, Cl	exchange of chlorine for hydroxyl	1.3
ClC1CCN1 + chlorine, ClCl → ClC1(Cl)CCN1 + hydrogen chloride, Cl	chlorination of a saturated carbon	-29.5
Clc1ccc(C2CCN2)cc1 + chlorine, ClCl → Clc1ccc(C2CC(Cl)N2)cc1 + hydrogen chloride, Cl	chlorination of a saturated carbon	-33.9
Clc1ccc(C2CCN2)cc1 + nitric acid, O[N+](=O)[O-] → O=[N+]([O-])c1cc(Cl)ccc1C1CCN1 + water, O	nitration of the aromatic ring with nitric acid	-28.0
Clc1ccc(C2CCN2)cc1 + chlorine, ClCl → Clc1ccc(C2CCN2)cc1Cl + hydrogen chloride, Cl	chlorination of the aromatic ring	-27.5
Clc1ccc(C2CCN2)cc1 + nitric acid, O[N+](=O)[O-] → O=[N+]([O-])c1cc(C2CCN2)ccc1Cl + water, O	nitration of the aromatic ring with nitric acid	-23.9